(AgAu)4 clusters (from a machine-learned potential, ±0.5 kcal/mol), calculated

isomer: A, B, C, D, E, F
shape: round, round, round, compact, compact, compact
neighbours per atom: 4.5, 4.5, 4.5, 4.5, 4.5, 4.5
relative energy (kcal/mol): 0, 9, 11, 12, 13, 13

Isomer A (Å):
8
Ag4Au4
Au      0.231     -3.627     -0.333
Au      3.117     -0.789      1.558
Ag      0.138     -1.318     -1.746
Au      2.542     -0.778     -2.871
Ag      2.572     -2.296     -0.627
Ag      1.981      0.489     -0.544
Au     -0.693      0.739     -0.191
Ag      0.506     -1.331      1.079

Neighbours:
Ag: 4 with 3 Ag and 3 Au
Au: 4 with 3 Ag

Isomer B (Å):
Au (-0.02, -3.19, -0.22); Au (2.62, -0.41, 2.04); Ag (-1.01, 1.21, -0.16); Au (2.56, -0.39, -2.42); Ag (2.39, -1.93, -0.19); Ag (1.75, 0.91, -0.15); Au (0.11, -0.83, -1.46); Ag (0.08, -0.91, 1.27)

Neighbours:
Ag: 2 with 3 Ag and 3 Au, 1 with 2 Ag and 1 Au, 1 with 2 Ag and 4 Au
Au: 2 with 2 Ag and 1 Au, 1 with 3 Ag, 1 with 4 Ag and 2 Au

Isomer C (Å):
8
Ag4Au4
Au      3.034     -1.294      2.040
Ag      0.727     -2.310     -1.650
Ag      0.551     -2.002      1.149
Ag      2.881     -3.104     -0.005
Au      2.300     -0.374     -0.343
Ag      0.517     -4.482     -0.003
Au      3.312     -1.779     -2.358
Au     -0.330     -0.046     -0.543

Neighbours:
Ag: 3 with 3 Ag and 3 Au, 1 with 3 Ag
Au: 3 with 2 Ag and 1 Au, 1 with 3 Ag and 3 Au